**Conformers, computed (isolated molecules, atoms numbered as in the SMILES, hydrogens last, ±0.1 kcal/mol)**

FCc1ccnc(-c2ccco2)n1

| conformer | shape | energy above the lowest (kcal/mol) |
| --- | --- | --- |
| 1 | F1-C2-C3-C4 0°; N6-C7-C8-C9 1° | 0.00 |
| 2 | F1-C2-C3-C4 0°; N6-C7-C8-C9 -179° | 0.29 |

FCc1ccnc(S)n1

| conformer | shape | energy above the lowest (kcal/mol) |
| --- | --- | --- |
| 1 | F1-C2-C3-C4 0°; N6-C7-S8-H14 0° | 0.00 |
| 2 | F1-C2-C3-C4 0°; N6-C7-S8-H14 179° | 0.13 |

FCc1nccc(C2CC2)n1

| conformer | shape | energy above the lowest (kcal/mol) |
| --- | --- | --- |
| 1 | F1-C2-C3-N4 -135°; C6-C7-C8-C9 146° | 0.00 |
| 2 | F1-C2-C3-N4 90°; C6-C7-C8-C9 36° | 1.92 |

Fc1ccc(-c2ccnc(C3CC3)n2)cc1

| conformer | shape | energy above the lowest (kcal/mol) |
| --- | --- | --- |
| 1 | C4-C5-C6-C7 21°; N9-C10-C11-C12 35° | 0.00 |
| 2 | C4-C5-C6-C7 3°; N9-C10-C11-C12 -146° | 0.11 |
| 3 | C4-C5-C6-C7 179°; N9-C10-C11-C12 34° | 0.12 |

Fc1ccc(-c2nccc(-c3cccs3)n2)cc1

| conformer | shape | energy above the lowest (kcal/mol) |
| --- | --- | --- |
| 1 | C4-C5-C6-N7 -4°; C9-C10-C11-C12 -1° | 0.00 |
| 2 | C4-C5-C6-N7 0°; C9-C10-C11-C12 -180° | 0.78 |

Fc1ccnc(Cc2ccccc2)n1

| conformer | shape | energy above the lowest (kcal/mol) |
| --- | --- | --- |
| 1 | N5-C6-C7-C8 -89°; C6-C7-C8-C9 -88° | 0.00 |
| 2 | N5-C6-C7-C8 96°; C6-C7-C8-C9 -95° | 0.01 |